# Enthalpies of isomers (computed, gas phase, 298.15 K)

## C9H15FN2O3 (±1 kJ/mol)

isomer: enthalpy above the lowest of these (kJ/mol)
- O=C(O)[C@]1(O[C@H]2CCCN2)CNC[C@H]1F: 0.0
- O=C(O)[C@]1(O[C@H]2CCCN2)CNC[C@@H]1F: 2.8
- O=C(O)[C@]1(O[C@@H]2CCCN2)CNC[C@@H]1F: 5.3
- O=C(O)[C@]1(O[C@@H]2CCCN2)CNC[C@H]1F: 17.1

## C10H17NOS2 (±1 kJ/mol)

- O/N=C/[C@]12CCSCC[C@H]1CCSC2: 0.0
- O/N=C/[C@]12CCSCC[C@@H]1CCSC2: 1.3
- O/N=C\[C@]12CCSCC[C@H]1CCSC2: 12.8
- O/N=C\[C@]12CCSCC[C@@H]1CCSC2: 13.3

## C4H9NO (±1.2 kJ/mol)

- CCCC(N)=O: 0.0
- CCNC(C)=O: 15.2
- CCC(=O)NC: 24.4
- CC(=O)CCN: 69.6
- CCC(=O)CN: 73.9
- NCCCC=O: 102.2
- CC/C=N/CO: 130.0
- NCC[C@H]1CO1: 198.2

## C16H22FN3O (±4 kJ/mol)

- O=C(N[C@H]1CCCCC[C@@H]1F)c1cc2c(nn1)CCCC2: 0.0
- N#Cc1oc(C[C@H]2CNC[C@@H]3NCCCCC[C@@H]23)cc1F: 171.8

## C6H4N4OS (±0.9 kJ/mol)

- C(=C\c1cnsn1)/c1conn1: 0.0
- C(=C/c1cnsn1)/c1conn1: 5.6

## C6H8O2 (±1.5 kJ/mol)

- CCC=C=CC(=O)O: 0.0
- C=CCOC(=O)C=C: 8.9
- C#CCOCC(C)=O: 147.0